Bonds broken and formed, calculated (isolated molecules, 298.15 K, bond dissociation enthalpies in kcal/mol, ±0.6 kcal/mol)

CN(C)c1cc(N)cc(O)c1 + CCl -> CN(C)C + Nc1cc(O)cc(Cl)c1; broken N-C in CN(C)c1cc(N)cc(O)c1 94.4, C-Cl in CCl 83.6; formed N-C in CN(C)C 78.8, C-Cl in Nc1cc(O)cc(Cl)c1 96.9; ΔH 178.0 - 175.7 = 2.3 kcal/mol

COC(=O)c1c[nH]c2cc(OC)ccc12 + Cl -> CCl + COc1ccc2c(C(=O)O)c[nH]c2c1; broken C-O in COC(=O)c1c[nH]c2cc(OC)ccc12 87.3, Cl-H in Cl 103.0; formed C-Cl in CCl 83.6, O-H in COc1ccc2c(C(=O)O)c[nH]c2c1 109.6; ΔH 190.3 - 193.2 = -2.9 kcal/mol

CC(=O)OC(O)C(=O)OCS(C)(=O)=O + CCl -> C + CC(=O)OC(O)(Cl)C(=O)OCS(C)(=O)=O; broken H-C in CC(=O)OC(O)C(=O)OCS(C)(=O)=O 88.4, C-Cl in CCl 83.6; formed H-C in C 104.7, C-Cl in CC(=O)OC(O)(Cl)C(=O)OCS(C)(=O)=O 71.4; ΔH 172.0 - 176.1 = -4.1 kcal/mol